## Calculated enthalpies of isomers of C12H23NO (gas phase, 298.15 K, ±1 kJ/mol)

isomer: relative enthalpy (kJ/mol)
CC(=O)N1C[C@H](C(C)(C)C)CC[C@@H]1C: 0
CC(=O)N1C[C@H](C(C)(C)C)CC[C@H]1C: 12